Calculated tautomeric equilibria (gas phase, 298.15 K, machine-learned potential, ±0.019 eV)

{"tautomer_a": "C=CC(N=CC)c1ccncc1", "tautomer_b": "C=CNC(C=C)c1ccncc1", "delta_h_a_to_b_ev": 0.210, "delta_g_a_to_b_ev": 0.236}
{"tautomer_a": "C=CC(F)N=CC", "tautomer_b": "C=CNC(F)C=C", "delta_h_a_to_b_ev": 0.146, "delta_g_a_to_b_ev": 0.145}